Deprotonation enthalpies, calculated (isolated molecules, 298.15 K, ±2 kJ/mol)

C#Cc1cnc(N)nc1

ion formed          atom  deprotonation enthalpy (kJ/mol)
C#Cc1cnc([NH-])nc1  N     1478
[C-]#Cc1cnc(N)nc1   C     1538

C=CCCO[SiH2]CC#N

ion formed            atom  deprotonation enthalpy (kJ/mol)
C=CCCO[SiH2][CH-]C#N  C     1463

C=CC(O)C(=O)OCN(C)C

ion formed              atom  deprotonation enthalpy (kJ/mol)
C=C[C-](O)C(=O)OCN(C)C  C     1479
C=CC([O-])C(=O)OCN(C)C  O     1539

CC(=O)COc1cccc(CO)c1

ion formed                 atom  deprotonation enthalpy (kJ/mol)
CC(=O)[CH-]Oc1cccc(CO)c1   C     1474
[CH2-]C(=O)COc1cccc(CO)c1  C     1494
CC(=O)COc1cccc(C[O-])c1    O     1530

CN(C)c1cc2cccc(C(F)(F)F)c2[nH]1

ion formed                       atom  deprotonation enthalpy (kJ/mol)
CN(C)c1cc2cccc(C(F)(F)F)c2[n-]1  N     1422